Computed tautomeric equilibria (isolated molecules, 298.15 K, machine-learned potential, ±1.7 kJ/mol)

| tautomer A | tautomer B | ΔH (A to B) (kJ/mol) | ΔG (A to B) (kJ/mol) |
| --- | --- | --- | --- |
| C=C(O)C=CCOC | COCC=CC(C)=O | -42.9 | -45.9 |
| COCCC(O)=CC=O | COCCC(=O)C=CO | -1.2 | -1.4 |
| COCCC(=O)CC=O | COCCC(=O)C=CO | -13.1 | -11.8 |
| COCC=C(O)C=CO | COCCC(=O)C=CO | -53.6 | -53.2 |
| COCC=C(O)CC=O | COCCC(=O)C=CO | -48.9 | -43.7 |
| COc1ccc(C=CC(O)=C[Si](C)(C)C)cc1 | COc1ccc(C=CC(=O)C[Si](C)(C)C)cc1 | -43.4 | -44.8 |